## Conformers of CC(C)[C@]12C[C@H]3NC[C@@]3(Cl)[C@H]1CCCO2 (calculated, gas phase, atoms numbered as in the SMILES, hydrogens last, from a machine-learned potential, ±0.1 kcal/mol)

| conformer | shape | relative energy (kcal/mol) |
| --- | --- | --- |
| 1 | C1-C2-C4-C5 64°; C2 on C4 axial; C5 on C4 equatorial; C9 on C11 axial | 0.00 |
| 2 | C1-C2-C4-C5 167°; C2 on C4 equatorial; C5 on C4 axial; C9 on C11 equatorial | 1.24 |
| 3 | C1-C2-C4-C5 67°; C2 on C4 axial; C5 on C4 equatorial; C9 on C11 axial | 1.80 |
| 4 | C1-C2-C4-C5 -72°; C2 on C4 axial; C5 on C4 equatorial; C9 on C11 axial; hydrogen bond N7-H···O15 2.22 Å | 2.59 |
| 5 | C1-C2-C4-C5 55° | 4.08 |